Computed enthalpies of isomers (isolated molecules, 298.15 K):

**C16H22O2 (±0.012 eV)**

isomer                                     enthalpy above the lowest of these (eV)
COc1ccc([C@@H]2CC[C@@H](C(C)(C)C)C2=O)cc1  0.004
COc1ccc([C@@H]2CC[C@H](C(C)(C)C)C2=O)cc1   0.000

**C9H15FO (±0.009 eV)**

isomer                      enthalpy above the lowest of these (eV)
CC(C)(C)/C=C\[C@@H](C=O)CF  0.180
CC(C)(C)/C=C/[C@@H](C=O)CF  0.000

**C10H12O (±0.009 eV)**

isomer                enthalpy above the lowest of these (eV)
C/C(O)=C\c1ccc(C)cc1  0.093
C/C(O)=C/c1ccc(C)cc1  0.000

**C18H23N3O (±0.04 eV)**

isomer                                    enthalpy above the lowest of these (eV)
CCOc1ccc2c(C)ccc(/N=N/[C@@H]3CCCCN3)c2c1  1.704
CC(C)(CNC(=O)Nc1cc2ccccc2cn1)C1CCC1       0.000

**C8H14NOP (±0.02 eV)**

isomer                         enthalpy above the lowest of these (eV)
CC#CCC(=N)OCP(C)C              1.774
C#CCCN(C=O)CP(C)C              1.586
C#CCC(=O)N(C)CP(C)C            1.573
C#CCN(C)C(=O)CP(C)C            1.514
CP(C)/C=N/C(=O)CC1CC1          1.221
C=C/C=C(/C(=O)CN)P(C)C         1.057
CC#CCNC(=O)CP(C)C              1.044
CP(C)[C@@H]1NC(=O)[C@H]1C1CC1  1.039
CP(C)CC(=O)/N=C/C1CC1          0.942
C=C(C)CC(=O)/N=C/P(C)C         0.828
C=CC/C=N/C(=O)CP(C)C           0.809
CC(=O)C[C@@H](C#N)CP(C)C       0.000

**C6H10ClNO (±0.018 eV)**

isomer                     enthalpy above the lowest of these (eV)
O/N=C(\Cl)CC1CCC1          2.239
C=C(CN)CO/C=C\Cl           1.797
NC/C=C/C(=O)CCCl           0.655
COC[C@@H](Cl)CCC#N         0.633
CC(=O)NC/C=C/CCl           0.097
O=C[C@@H]1CCC[C@@H](Cl)N1  0.000